Deprotonation enthalpies, calculated (isolated molecules, 298.15 K, from a machine-learned potential, ±0.02 eV)

COC1CC(O)C(=O)O1

| ion formed | atom | deprotonation enthalpy (eV) |
| --- | --- | --- |
| COC1CC([O-])C(=O)O1 | O | 15.647 |
| COC1C[C-](O)C(=O)O1 | C | 15.930 |

COC1CC(O)OC1=O

| ion formed | atom | deprotonation enthalpy (eV) |
| --- | --- | --- |
| CO[C-]1CC(O)OC1=O | C | 15.923 |

COC1CC(OC(C)=O)OC1=O

| ion formed | atom | deprotonation enthalpy (eV) |
| --- | --- | --- |
| [CH2-]C(=O)OC1CC(OC)C(=O)O1 | C | 15.507 |
| CO[C-]1CC(OC(C)=O)OC1=O | C | 15.718 |

COC1CC(S)C(=O)O1

| ion formed | atom | deprotonation enthalpy (eV) |
| --- | --- | --- |
| COC1CC([S-])C(=O)O1 | S | 14.722 |
| COC1C[C-](S)C(=O)O1 | C | 15.352 |

COC1CC(S)OC1=O

| ion formed | atom | deprotonation enthalpy (eV) |
| --- | --- | --- |
| COC1CC([S-])OC1=O | S | 14.531 |
| CO[C-]1CC(S)OC1=O | C | 15.774 |

COC1CC(SC)C(=O)O1

| ion formed | atom | deprotonation enthalpy (eV) |
| --- | --- | --- |
| COC1C[C-](SC)C(=O)O1 | C | 15.404 |